## Calculated bond dissociation enthalpies of NCCC(N)CCc1ccccc1 (gas phase, 298.15 K, machine-learned potential, ±2 kJ/mol)

| bond | radicals formed | bond dissociation enthalpy (kJ/mol) |
| --- | --- | --- |
| C-N | amino radical ([NH2]) + [CH2]CC(N)CCc1ccccc1 | 358.1 |
| C-C | [CH2]N + [CH2]C(N)CCc1ccccc1 | 346.5 |
| C-C | [CH2]CN + N[CH]CCc1ccccc1 | 348.1 |
| C-N | NCC[CH]CCc1ccccc1 + amino radical ([NH2]) | 364.4 |
| C-C | N[CH]CCN + [CH2]Cc1ccccc1 | 350.9 |
| C-C | [CH2]C(N)CCN + benzyl radical ([CH2]c1ccccc1) | 326.6 |
| C-C | [CH2]CC(N)CCN + phenyl radical ([c]1ccccc1) | 429.3 |
| N-H | [NH]CCC(N)CCc1ccccc1 + hydrogen atom ([H]) | 419.6 |
| C-H | N[CH]CC(N)CCc1ccccc1 + hydrogen atom ([H]) | 382.0 |
| C-H | NC[CH]C(N)CCc1ccccc1 + hydrogen atom ([H]) | 421.7 |
| C-H | NCC[C](N)CCc1ccccc1 + hydrogen atom ([H]) | 374.0 |
| N-H | [NH]C(CCN)CCc1ccccc1 + hydrogen atom ([H]) | 422.5 |
| C-H | NCCC(N)[CH]Cc1ccccc1 + hydrogen atom ([H]) | 418.1 |
| C-H | NCCC(N)C[CH]c1ccccc1 + hydrogen atom ([H]) | 365.9 |
| C-H | NCCC(N)CCc1[c]cccc1 + hydrogen atom ([H]) | 469.6 |
| C-H | NCCC(N)CCc1c[c]ccc1 + hydrogen atom ([H]) | 470.0 |
| C-H | NCCC(N)CCc1cc[c]cc1 + hydrogen atom ([H]) | 472.2 |